Computed forces (kcal/mol/Å, ±0.2) and positions (Å), distorted molecules. Atoms in the order of the SMILES, hydrogens last

**CC(=O)N[C@@H]1COC(=O)[C@@H]1OC(C)=O**

Energy above the relaxed shape: 174.6 kcal/mol

C1: force (143.9, 4.5, 28.9); at (-3.521, -1.058, 0.635)
C2: force (-101.4, -34.6, 95.3); at (-2.019, -0.760, 1.272)
O3: force (19.5, 10.9, -95.7); at (-1.985, -0.930, 2.550)
N4: force (12.7, -43.9, 116.1); at (-1.006, -0.395, 0.515)
C5: force (51.2, -35.2, 94.8); at (0.229, -0.218, 1.120)
C6: force (297.7, -47.9, -161.6); at (0.255, 0.873, 2.387)
O7: force (9.9, -76.2, -23.9); at (0.692, 2.166, 1.704)
C8: force (-97.4, -23.3, 123.4); at (1.291, 1.781, 0.369)
O9: force (45.1, 70.5, -108.1); at (1.371, 2.719, -0.266)
C10: force (35.2, 103.1, -14.2); at (1.295, 0.204, 0.184)
O11: force (-71.5, -19.7, 0.5); at (1.043, -0.061, -1.140)
C12: force (-292.1, 30.6, -1.7); at (2.117, -0.273, -2.019)
C13: force (-92.5, -133.8, -66.1); at (1.547, -0.385, -3.258)
O14: force (368.7, 22.7, 102.9); at (3.068, -0.120, -1.548)
H15: force (-20.9, -46.9, -0.3); at (-3.540, -2.082, 0.554)
H16: force (-68.1, 23.8, 84.7); at (-4.063, -0.498, 1.243)
H17: force (-2.8, 33.2, -103.3); at (-3.663, -0.511, -0.180)
H18: force (-26.9, 51.4, -149.8); at (-1.153, -0.068, -0.309)
H19: force (-18.5, 28.0, -4.3); at (0.574, -1.219, 1.554)
H20: force (-87.4, 8.7, 9.3); at (1.371, 0.583, 2.842)
H21: force (-175.3, 31.9, 104.2); at (-0.561, 1.133, 2.732)
H22: force (-7.5, -47.1, 18.5); at (2.385, 0.227, 0.360)
H23: force (58.8, -25.4, -50.4); at (2.213, -0.745, -3.925)
H24: force (44.6, 75.7, -5.7); at (0.765, -1.434, -3.172)
H25: force (-25.0, 39.0, 6.4); at (1.042, 0.351, -3.793)

**COC(=O)c1cccc(CCl)c1**

Energy above the relaxed shape: 142.7 kcal/mol

C1: force (91.7, 156.0, -112.7); at (-0.717, -4.127, -0.205)
O2: force (29.2, 49.7, -81.3); at (-0.647, -2.755, 0.522)
C3: force (-53.4, -206.5, -126.4); at (-0.094, -1.692, -0.458)
O4: force (-7.3, 36.1, 131.2); at (0.102, -2.049, -1.701)
C5: force (22.2, 47.7, 138.3); at (-0.205, -0.435, 0.004)
C6: force (10.0, 61.8, -130.8); at (-0.356, -0.230, 1.462)
C7: force (32.2, 143.0, -15.3); at (-0.311, 1.034, 1.895)
C8: force (-12.0, -240.1, -89.6); at (0.050, 2.337, 1.130)
C9: force (18.2, 240.0, 33.2); at (0.314, 1.802, -0.248)
C10: force (60.4, -84.2, 35.8); at (0.655, 3.062, -1.244)
Cl11: force (-8.8, -15.2, -2.8); at (2.432, 3.601, -1.057)
C12: force (-17.7, -48.0, -115.5); at (0.263, 0.588, -0.729)
H13: force (-38.2, -110.8, 129.0); at (-0.661, -4.560, 0.637)
H14: force (-72.5, -10.4, -27.4); at (0.491, -4.170, -0.402)
H15: force (34.8, -23.7, 36.1); at (-1.495, -4.019, -1.043)
H16: force (-26.6, -82.3, 62.7); at (-0.661, -0.964, 2.036)
H17: force (-14.6, -17.0, 60.7); at (-0.432, 1.413, 2.845)
H18: force (5.1, 49.0, 18.5); at (0.297, 3.245, 1.527)
H19: force (-6.2, -16.6, -28.2); at (0.531, 2.950, -2.280)
H20: force (-51.7, 59.7, 29.1); at (0.286, 3.949, -0.955)
H21: force (5.3, 11.7, 55.8); at (0.358, 0.388, -1.883)